**Bonds broken and formed (calculated, isolated molecules, 298.15 K, bond dissociation enthalpies in kcal/mol, machine-learned potential, ±0.6 kcal/mol)**

O=Cc1cc(CO)ccc1CCO + O -> OO + Cc1ccc(CCO)c(C=O)c1
Broken: O-C in O=Cc1cc(CO)ccc1CCO 83.1, O-H in O 118.6
Formed: O-O in OO 50.1, C-H in Cc1ccc(CCO)c(C=O)c1 91.5
ΔH = 201.7 - 141.6 = 60.1 kcal/mol